Bond dissociation enthalpy by substituent (computed, gas phase, 298.15 K, machine-learned potential, ±0.6 kcal/mol)

| substituent | molecule | product | bond dissociation enthalpy (kcal/mol) |
| --- | --- | --- | --- |
| silyl | CC(=O)N(C)C[SiH3] | C[C]=O + C[N]C[SiH3] | 87.1 |
| trimethylsilyl | CC(=O)N(C)C[Si](C)(C)C | C[C]=O + C[N]C[Si](C)(C)C | 87.2 |
| methyl | CCN(C)C(C)=O | CC[N]C + C[C]=O | 89.8 |
| cyclobutyl | CC(=O)N(C)CC1CCC1 | C[C]=O + C[N]CC1CCC1 | 90.0 |
| dimethylamino | CC(=O)N(C)CN(C)C | C[C]=O + C[N]CN(C)C | 90.4 |
| allyl | C=CCCN(C)C(C)=O | C=CCC[N]C + C[C]=O | 90.7 |
| carboxymethyl | CC(=O)N(C)CCC(=O)O | C[C]=O + C[N]CCC(=O)O | 90.8 |
| ethynyl | C#CCN(C)C(C)=O | C#CC[N]C + C[C]=O | 91.0 |
| formyl | CC(=O)N(C)CC=O | C[C]=O + C[N]CC=O | 91.1 |
| propynyl | CC#CCN(C)C(C)=O | CC#CC[N]C + C[C]=O | 91.2 |
| isopropenyl | C=C(C)CN(C)C(C)=O | C=C(C)C[N]C + C[C]=O | 91.3 |
| 4-fluorophenyl | CC(=O)N(C)Cc1ccc(F)cc1 | C[C]=O + C[N]Cc1ccc(F)cc1 | 91.3 |
| oxiranyl | CC(=O)N(C)CC1CO1 | C[C]=O + C[N]CC1CO1 | 91.3 |
| 2-oxopropyl | CC(=O)CCN(C)C(C)=O | C[N]CCC(C)=O + C[C]=O | 91.5 |
| 2-thienyl | CC(=O)N(C)Cc1cccs1 | C[C]=O + C[N]Cc1cccs1 | 91.6 |
| 4-methoxyphenyl | COc1ccc(CN(C)C(C)=O)cc1 | C[N]Cc1ccc(OC)cc1 + C[C]=O | 91.6 |
| fluoro | CC(=O)N(C)CF | C[C]=O + C[N]CF | 91.9 |
| trifluoromethoxy | CC(=O)N(C)COC(F)(F)F | C[C]=O + C[N]COC(F)(F)F | 92.1 |
| acetamido | CC(=O)NCN(C)C(C)=O | C[N]CNC(C)=O + C[C]=O | 93.2 |
| nitro | CC(=O)N(C)C[N+](=O)[O-] | C[C]=O + C[N]C[N+](=O)[O-] | 94.3 |